Calculated conformers of O=C(O)c1ccnc(CO[C@]2(F)CNC[C@H]2/C=N/O)n1 (isolated molecules, atoms numbered as in the SMILES, hydrogens last, machine-learned potential, ±0.004 eV):

conformer	shape	ΔE (eV)
1	O1-C2-O3-H21 180°; O1-C2-C4-C5 -1°; N7-C8-C9-O10 178°; C8-C9-O10-C11 173°; C9-O10-C11-F12 -64°; hydrogen bond O3-H···N20 1.98 Å	0.000
2	O1-C2-O3-H21 -178°; O1-C2-C4-C5 2°; N7-C8-C9-O10 123°; C8-C9-O10-C11 134°; C9-O10-C11-F12 171°; hydrogen bond O3-H···N18 1.92 Å; hydrogen bond O3-H···N20 2.18 Å	0.019
3	O1-C2-O3-H21 1°; O1-C2-C4-C5 7°; N7-C8-C9-O10 -180°; C8-C9-O10-C11 -95°; C9-O10-C11-F12 -64°	0.070
4	O1-C2-O3-H21 0°; O1-C2-C4-C5 6°; N7-C8-C9-O10 -175°; C8-C9-O10-C11 -98°; C9-O10-C11-F12 -63°	0.071
5	O1-C2-O3-H21 -180°; O1-C2-C4-C5 0°; N7-C8-C9-O10 44°; C8-C9-O10-C11 83°; C9-O10-C11-F12 63°; hydrogen bond O3-H···N20 2.01 Å	0.078